# Vibrations, calculated (gas phase, harmonic)

## CC(=O)N/C(=C\c1ccc[nH]1)C[Si](C)(C)c1cnnnc1C(F)F, C15H19F2N5OSi

Vibrational wavenumbers, cm⁻¹: 25, 35, 50, 56, 60, 66, 79, 80, 93, 113, 124, 133, 138, 155, 164, 170, 182, 202, 215, 215, 224, 250, 279, 288, 325, 343, 367, 385, 432, 445, 456, 507, 546, 563, 579, 605, 613, 634, 643, 666, 675, 696, 697, 701, 726, 729, 745, 751, 779, 791, 799, 819, 827, 848, 858, 867, 882, 884, 897, 913, 942, 978, 996, 1014, 1041, 1050, 1060, 1063, 1092, 1122, 1145, 1151, 1158, 1187, 1195, 1224, 1254, 1269, 1285, 1292, 1297, 1305, 1315, 1374, 1383, 1410, 1411, 1432, 1444, 1450, 1460, 1463, 1467, 1469, 1478, 1482, 1491, 1497, 1537, 1540, 1575, 1605, 1701, 1722, 3028, 3036, 3043, 3051, 3109, 3111, 3116, 3117, 3131, 3136, 3148, 3156, 3173, 3187, 3245, 3258, 3276, 3534, 3582
Zero-point energy: 871 kJ/mol
Entropy at 298.15 K (vibrations below 60 cm^-1 counted as 60): 703.3 J/(mol K)
Rotational constants (GHz): 0.371, 0.174, 0.154

## CC(=O)N/C(=C/c1nnc[nH]1)c1ncc(/C=N/O)nn1, C10H10N8O2

Vibrational wavenumbers, cm⁻¹: 27, 32, 37, 65, 67, 82, 92, 113, 129, 156, 161, 202, 213, 285, 299, 303, 351, 386, 394, 411, 420, 444, 454, 512, 545, 600, 609, 647, 663, 665, 724, 727, 766, 805, 815, 842, 850, 885, 913, 957, 975, 982, 986, 1016, 1020, 1041, 1058, 1065, 1072, 1112, 1128, 1197, 1232, 1243, 1266, 1268, 1289, 1351, 1370, 1390, 1406, 1438, 1442, 1476, 1479, 1490, 1506, 1525, 1554, 1560, 1609, 1675, 1691, 1758, 3058, 3139, 3157, 3158, 3174, 3197, 3279, 3484, 3653, 3832
Zero-point energy: 571 kJ/mol
Entropy at 298.15 K (vibrations below 60 cm^-1 counted as 60): 582.6 J/(mol K)
Rotational constants (GHz): 0.409, 0.223, 0.151

## CC(=O)N/C(=C/c1nnc[nH]1)c1ncc(/C=N\O)nn1, C10H10N8O2

Vibrational wavenumbers, cm⁻¹: 17, 27, 31, 43, 64, 81, 87, 101, 119, 166, 188, 234, 250, 259, 318, 319, 371, 380, 384, 403, 466, 497, 563, 584, 599, 642, 642, 658, 676, 690, 693, 728, 771, 797, 837, 843, 864, 885, 921, 951, 956, 962, 975, 983, 1023, 1043, 1058, 1061, 1075, 1118, 1125, 1162, 1214, 1228, 1277, 1299, 1332, 1353, 1374, 1384, 1394, 1408, 1433, 1440, 1479, 1494, 1499, 1537, 1549, 1576, 1599, 1668, 1694, 1759, 3057, 3138, 3156, 3203, 3206, 3242, 3275, 3548, 3591, 3834
Zero-point energy: 574 kJ/mol
Entropy at 298.15 K (vibrations below 60 cm^-1 counted as 60): 578.0 J/(mol K)
Rotational constants (GHz): 0.406, 0.224, 0.144